# Calculated reaction enthalpies from bond strengths (gas phase, 298.15 K, bond dissociation enthalpies in kcal/mol, ±0.5 kcal/mol)

O=C=C(S)Cc1ccncc1 + methane (C) → CCc1ccncc1 + O=C=CS; broken C-C in O=C=C(S)Cc1ccncc1 68.7, C-H in methane (C) 104.7; formed C-C in CCc1ccncc1 78.6, C-H in O=C=CS 90.7; ΔH 173.4 - 169.3 = 4.1 kcal/mol